# Computed effects of one substituent (isolated molecules, 298.15 K, ±2 kJ/mol)

## Loss of water

| substituent | molecule | product | reaction enthalpy (kJ/mol) |
| --- | --- | --- | --- |
| vinyl | C=CCC(O)Br | C=CC=CBr + O | 46 |
| tert-butyl | CC(C)(C)CC(O)Br | CC(C)(C)C=CBr + O | 53 |
| 4-cyanophenyl | N#Cc1ccc(CC(O)Br)cc1 | N#Cc1ccc(C=CBr)cc1 + O | 54 |
| allyl | C=CCCC(O)Br | C=CCC=CBr + O | 60 |
| trifluoromethoxy | OC(Br)COC(F)(F)F | FC(F)(F)OC=CBr + O | 61 |
| chloro | OC(Br)CCl | ClC=CBr + O | 64 |
| acetyl | CC(=O)CC(O)Br | CC(=O)C=CBr + O | 67 |
| H | CC(O)Br | C=CBr + O | 69 |
| methylsulfonyl | CS(=O)(=O)CC(O)Br | CS(=O)(=O)C=CBr + O | 75 |

## Proton affinity

| substituent | molecule | product | proton affinity (kJ/mol) |
| --- | --- | --- | --- |
| nitro | CN(C[N+](=O)[O-])C(=O)CCl | CN(C[N+](=O)[O-])C(=[OH+])CCl | 843 |
| cyano | CN(CC#N)C(=O)CCl | CN(CC#N)C(=[OH+])CCl | 852 |
| fluoro | CN(CF)C(=O)CCl | CN(CF)C(=[OH+])CCl | 860 |
| chloro | CN(CCl)C(=O)CCl | CN(CCl)C(=[OH+])CCl | 862 |
| bromo | CN(CBr)C(=O)CCl | CN(CBr)C(=[OH+])CCl | 865 |
| trifluoromethyl | CN(CC(F)(F)F)C(=O)CCl | CN(CC(F)(F)F)C(=[OH+])CCl | 867 |
| methylsulfonyl | CN(CS(C)(=O)=O)C(=O)CCl | CN(CS(C)(=O)=O)C(=[OH+])CCl | 871 |
| mercapto | CN(CS)C(=O)CCl | CN(CS)C(=[OH+])CCl | 880 |
| hydroxy | CN(CO)C(=O)CCl | CN(CO)C(=[OH+])CCl | 880 |
| methylthio | CSCN(C)C(=O)CCl | CSCN(C)C(=[OH+])CCl | 888 |
| formyl | CN(CC=O)C(=O)CCl | CN(CC=O)C(=[OH+])CCl | 890 |
| carboxy | CN(CC(=O)O)C(=O)CCl | CN(CC(=O)O)C(=[OH+])CCl | 890 |
| methoxy | COCN(C)C(=O)CCl | COCN(C)C(=[OH+])CCl | 892 |
| ethynyl | C#CCN(C)C(=O)CCl | C#CCN(C)C(=[OH+])CCl | 893 |
| H | CN(C)C(=O)CCl | CN(C)C(=[OH+])CCl | 899 |
| methoxycarbonyl | COC(=O)CN(C)C(=O)CCl | COC(=O)CN(C)C(=[OH+])CCl | 899 |
| acetoxy | CC(=O)OCN(C)C(=O)CCl | CC(=O)OCN(C)C(=[OH+])CCl | 900 |
| acetyl | CC(=O)CN(C)C(=O)CCl | CC(=O)CN(C)C(=[OH+])CCl | 901 |
| vinyl | C=CCN(C)C(=O)CCl | C=CCN(C)C(=[OH+])CCl | 903 |
| methyl | CCN(C)C(=O)CCl | CCN(C)C(=[OH+])CCl | 906 |
| carbamoyl | CN(CC(N)=O)C(=O)CCl | CN(CC(N)=O)C(=[OH+])CCl | 908 |
| phenyl | CN(Cc1ccccc1)C(=O)CCl | CN(Cc1ccccc1)C(=[OH+])CCl | 909 |
| cyclopropyl | CN(CC1CC1)C(=O)CCl | CN(CC1CC1)C(=[OH+])CCl | 909 |
| ethyl | CCCN(C)C(=O)CCl | CCCN(C)C(=[OH+])CCl | 910 |
| tert-butyl | CN(CC(C)(C)C)C(=O)CCl | CN(CC(C)(C)C)C(=[OH+])CCl | 912 |
| dimethylamino | CN(C)CN(C)C(=O)CCl | CN(C)CN(C)C(=[OH+])CCl | 912 |
| isopropyl | CC(C)CN(C)C(=O)CCl | CC(C)CN(C)C(=[OH+])CCl | 912 |
| amino | CN(CN)C(=O)CCl | CN(CN)C(=[OH+])CCl | 915 |
| hydroxymethyl | CN(CCO)C(=O)CCl | CN(CCO)C(=[OH+])CCl | 916 |
| aminomethyl | CN(CCN)C(=O)CCl | CN(CCN)C(=[OH+])CCl | 922 |
| 4-aminophenyl | CN(Cc1ccc(N)cc1)C(=O)CCl | CN(Cc1ccc(N)cc1)C(=[OH+])CCl | 923 |
| benzyl | CN(CCc1ccccc1)C(=O)CCl | CN(CCc1ccccc1)C(=[OH+])CCl | 926 |
| acetamido | CC(=O)NCN(C)C(=O)CCl | CC(=O)NCN(C)C(=[OH+])CCl | 929 |